**Effects of one substituent (computed, gas phase, 298.15 K, ±0.5 kcal/mol)**

Bond dissociation enthalpy:

substituent: molecule, product, bond dissociation enthalpy (kcal/mol)
- methylsulfonyl: CS(=O)(=O)CCCc1ccccc1, CS(=O)(=O)C[CH]Cc1ccccc1 + [H], 97.6
- benzyl: c1ccc(CCCCc2ccccc2)cc1, [CH](CCc1ccccc1)Cc1ccccc1 + [H], 98.0
- tert-butyl: CC(C)(C)CCCc1ccccc1, CC(C)(C)C[CH]Cc1ccccc1 + [H], 98.2
- mercapto: SCCCc1ccccc1, SC[CH]Cc1ccccc1 + [H], 98.3
- chloro: ClCCCc1ccccc1, ClC[CH]Cc1ccccc1 + [H], 98.6
- carboxymethyl: O=C(O)CCCCc1ccccc1, O=C(O)CC[CH]Cc1ccccc1 + [H], 99.0
- H: CCCc1ccccc1, C[CH]Cc1ccccc1 + [H], 99.1
- allyl: C=CCCCCc1ccccc1, C=CCC[CH]Cc1ccccc1 + [H], 99.2
- acetyl: CC(=O)CCCc1ccccc1, CC(=O)C[CH]Cc1ccccc1 + [H], 99.2
- acetoxy: CC(=O)OCCCc1ccccc1, CC(=O)OC[CH]Cc1ccccc1 + [H], 99.3
- chloromethyl: ClCCCCc1ccccc1, ClCC[CH]Cc1ccccc1 + [H], 99.3
- methoxymethyl: COCCCCc1ccccc1, COCC[CH]Cc1ccccc1 + [H], 99.4
- propargyl: C#CCCCCc1ccccc1, C#CCC[CH]Cc1ccccc1 + [H], 99.5
- carboxy: O=C(O)CCCc1ccccc1, O=C(O)C[CH]Cc1ccccc1 + [H], 99.7
- nitro: O=[N+]([O-])CCCc1ccccc1, O=[N+]([O-])C[CH]Cc1ccccc1 + [H], 99.8
- amino: NCCCc1ccccc1, NC[CH]Cc1ccccc1 + [H], 100.3
- fluoro: FCCCc1ccccc1, FC[CH]Cc1ccccc1 + [H], 100.4

- allyl: C=CCCC(N)O, C=CCCC(N)[O] + [H], 105.7
- H: CC(N)O, CC(N)[O] + [H], 105.7
- cyclobutyl: NC(O)CC1CCC1, NC([O])CC1CCC1 + [H], 105.8
- 2-oxopropyl: CC(=O)CCC(N)O, CC(=O)CCC(N)[O] + [H], 105.8
- hydroxymethyl: NC(O)CCO, NC([O])CCO + [H], 106.0
- benzyl: NC(O)CCc1ccccc1, NC([O])CCc1ccccc1 + [H], 106.0
- 4-nitrophenyl: NC(O)Cc1ccc([N+](=O)[O-])cc1, NC([O])Cc1ccc([N+](=O)[O-])cc1 + [H], 106.1
- 4-pyridyl: NC(O)Cc1ccncc1, NC([O])Cc1ccncc1 + [H], 106.3
- propargyl: C#CCCC(N)O, C#CCCC(N)[O] + [H], 106.4
- 4-methoxyphenyl: COc1ccc(CC(N)O)cc1, COc1ccc(CC(N)[O])cc1 + [H], 106.5
- 4-methylphenyl: Cc1ccc(CC(N)O)cc1, Cc1ccc(CC(N)[O])cc1 + [H], 106.6
- dimethylphosphino: CP(C)CC(N)O, CP(C)CC(N)[O] + [H], 106.6
- 4-aminophenyl: Nc1ccc(CC(N)O)cc1, Nc1ccc(CC(N)[O])cc1 + [H], 106.6
- carboxymethyl: NC(O)CCC(=O)O, NC([O])CCC(=O)O + [H], 107.2
- acetoxy: CC(=O)OCC(N)O, CC(=O)OCC(N)[O] + [H], 108.1
- carbamoyl: NC(=O)CC(N)O, NC(=O)CC(N)[O] + [H], 108.1
- bromo: NC(O)CBr, NC([O])CBr + [H], 108.3
- formyl: NC(O)CC=O, NC([O])CC=O + [H], 108.7
- acetamido: CC(=O)NCC(N)O, CC(=O)NCC(N)[O] + [H], 109.0
- carboxy: NC(O)CC(=O)O, NC([O])CC(=O)O + [H], 109.4

Proton affinity:

substituent: molecule, product, proton affinity (kcal/mol)
- trifluoromethyl: CC(CN)CC(F)(F)F, CC(C[NH3+])CC(F)(F)F, 218.5
- nitro: CC(CN)C[N+](=O)[O-], CC(C[NH3+])C[N+](=O)[O-], 219.6
- H: CC(C)CN, CC(C)C[NH3+], 220.4
- trifluoromethoxy: CC(CN)COC(F)(F)F, CC(C[NH3+])COC(F)(F)F, 221.2
- methyl: CCC(C)CN, CCC(C)C[NH3+], 221.5
- ethyl: CCCC(C)CN, CCCC(C)C[NH3+], 222.1
- isopropyl: CC(C)CC(C)CN, CC(C)CC(C)C[NH3+], 222.5
- chloromethyl: CC(CN)CCCl, CC(C[NH3+])CCCl, 222.9
- fluoro: CC(CN)CF, CC(C[NH3+])CF, 223.1
- mercapto: CC(CN)CS, CC(C[NH3+])CS, 223.6
- cyanomethyl: CC(CN)CCC#N, CC(C[NH3+])CCC#N, 223.8
- vinyl: C=CCC(C)CN, C=CCC(C)C[NH3+], 225.4
- phenyl: CC(CN)Cc1ccccc1, CC(C[NH3+])Cc1ccccc1, 228.7
- acetoxy: CC(=O)OCC(C)CN, CC(=O)OCC(C)C[NH3+], 230.4
- methylsulfonyl: CC(CN)CS(C)(=O)=O, CC(C[NH3+])CS(C)(=O)=O, 230.4
- 2-hydroxyethyl: CC(CN)CCCO, CC(C[NH3+])CCCO, 230.8
- acetyl: CC(=O)CC(C)CN, CC(=O)CC(C)C[NH3+], 231.7
- carbamoyl: CC(CN)CC(N)=O, CC(C[NH3+])CC(N)=O, 236.0
- aminomethyl: CC(CN)CCN, CC(C[NH3+])CCN, 239.5